Computed enthalpies of homolysis (isolated molecules, 298.15 K, machine-learned potential, ±2 kJ/mol):

CC(=O)C(O)C=CC=O

| bond | radicals formed | enthalpy of homolysis (kJ/mol) |
| --- | --- | --- |
| C-H | CC(=O)C(O)[C]=CC=O + hydrogen atom ([H]) | 461.8 |
| C-H | CC(=O)C(O)C=[C]C=O + hydrogen atom ([H]) | 458.5 |
| O-H | CC(=O)C([O])C=CC=O + hydrogen atom ([H]) | 450.4 |
| C-C | [CH]=CC(O)C(C)=O + formyl radical ([CH]=O) | 407.3 |
| C-H | [CH2]C(=O)C(O)C=CC=O + hydrogen atom ([H]) | 403.2 |
| C-H | CC(=O)C(O)C=C[C]=O + hydrogen atom ([H]) | 380.6 |
| C-C | methyl radical ([CH3]) + O=[C]C(O)C=CC=O | 369.1 |
| C-C | CC(=O)[CH]O + [CH]=CC=O | 348.4 |
| C-O | CC(=O)[CH]C=CC=O + hydroxyl radical ([OH]) | 318.5 |
| C-H | CC(=O)[C](O)C=CC=O + hydrogen atom ([H]) | 279.6 |
| C-C | acetyl radical (C[C]=O) + O=CC=C[CH]O | 223.9 |

CC(=O)CC(O)C=CF

| bond | radicals formed | enthalpy of homolysis (kJ/mol) |
| --- | --- | --- |
| C-F | [CH]=CC(O)CC(C)=O + fluorine atom ([F]) | 519.3 |
| C-H | CC(=O)CC(O)C=[C]F + hydrogen atom ([H]) | 475.4 |
| C-H | CC(=O)CC(O)[C]=CF + hydrogen atom ([H]) | 473.4 |
| O-H | CC(=O)CC([O])C=CF + hydrogen atom ([H]) | 456.4 |
| C-C | CC(=O)C[CH]O + [CH]=CF | 419.0 |
| C-H | [CH2]C(=O)CC(O)C=CF + hydrogen atom ([H]) | 404.4 |
| C-H | CC(=O)[CH]C(O)C=CF + hydrogen atom ([H]) | 397.4 |
| C-C | acetyl radical (C[C]=O) + [CH2]C(O)C=CF | 363.5 |
| C-C | methyl radical ([CH3]) + O=[C]CC(O)C=CF | 360.4 |
| C-O | CC(=O)C[CH]C=CF + hydroxyl radical ([OH]) | 350.8 |
| C-H | CC(=O)C[C](O)C=CF + hydrogen atom ([H]) | 337.9 |
| C-C | [CH2]C(C)=O + O[CH]C=CF | 281.4 |

CC(O)C=CC#N

| bond | radicals formed | enthalpy of homolysis (kJ/mol) |
| --- | --- | --- |
| C-C | [CH]=CC(C)O + [C]#N | 553.4 |
| C-H | CC(O)[C]=CC#N + hydrogen atom ([H]) | 465.8 |
| O-H | CC([O])C=CC#N + hydrogen atom ([H]) | 447.3 |
| C-H | CC(O)C=[C]C#N + hydrogen atom ([H]) | 446.6 |
| C-H | [CH2]C(O)C=CC#N + hydrogen atom ([H]) | 429.0 |
| C-C | C[CH]O + [CH]=CC#N | 420.4 |
| C-O | C[CH]C=CC#N + hydroxyl radical ([OH]) | 322.0 |
| C-H | C[C](O)C=CC#N + hydrogen atom ([H]) | 313.2 |
| C-C | methyl radical ([CH3]) + N#CC=C[CH]O | 287.2 |

CC(O)C=CC=O

| bond | radicals formed | enthalpy of homolysis (kJ/mol) |
| --- | --- | --- |
| C-H | CC(O)C=[C]C=O + hydrogen atom ([H]) | 459.3 |
| C-H | CC(O)[C]=CC=O + hydrogen atom ([H]) | 454.1 |
| O-H | CC([O])C=CC=O + hydrogen atom ([H]) | 447.8 |
| C-H | [CH2]C(O)C=CC=O + hydrogen atom ([H]) | 429.9 |
| C-C | C[CH]O + [CH]=CC=O | 412.8 |
| C-C | [CH]=CC(C)O + formyl radical ([CH]=O) | 406.8 |
| C-H | CC(O)C=C[C]=O + hydrogen atom ([H]) | 378.1 |
| C-O | C[CH]C=CC=O + hydroxyl radical ([OH]) | 321.9 |
| C-H | C[C](O)C=CC=O + hydrogen atom ([H]) | 274.4 |
| C-C | methyl radical ([CH3]) + O=CC=C[CH]O | 249.8 |

CC=CC(O)Cl

| bond | radicals formed | enthalpy of homolysis (kJ/mol) |
| --- | --- | --- |
| C-H | CC=[C]C(O)Cl + hydrogen atom ([H]) | 466.8 |
| C-H | C[C]=CC(O)Cl + hydrogen atom ([H]) | 452.8 |
| O-H | CC=CC([O])Cl + hydrogen atom ([H]) | 447.0 |
| C-C | methyl radical ([CH3]) + [CH]=CC(O)Cl | 428.8 |
| C-C | [CH]=CC + O[CH]Cl | 411.2 |
| C-H | [CH2]C=CC(O)Cl + hydrogen atom ([H]) | 365.4 |
| C-H | CC=C[C](O)Cl + hydrogen atom ([H]) | 350.1 |
| C-O | CC=C[CH]Cl + hydroxyl radical ([OH]) | 342.3 |
| C-Cl | CC=C[CH]O + chlorine atom ([Cl]) | 287.0 |

CCC(O)C=C[N+](=O)[O-]

| bond | radicals formed | enthalpy of homolysis (kJ/mol) |
| --- | --- | --- |
| C-H | CCC(O)C=[C][N+](=O)[O-] + hydrogen atom ([H]) | 487.8 |
| C-H | CCC(O)[C]=C[N+](=O)[O-] + hydrogen atom ([H]) | 458.1 |
| O-H | CCC([O])C=C[N+](=O)[O-] + hydrogen atom ([H]) | 447.7 |
| C-C | CC[CH]O + [CH]=C[N+](=O)[O-] | 424.1 |
| C-H | [CH2]CC(O)C=C[N+](=O)[O-] + hydrogen atom ([H]) | 422.1 |
| C-H | C[CH]C(O)C=C[N+](=O)[O-] + hydrogen atom ([H]) | 416.0 |
| C-C | methyl radical ([CH3]) + [CH2]C(O)C=C[N+](=O)[O-] | 379.9 |
| C-O | CC[CH]C=C[N+](=O)[O-] + hydroxyl radical ([OH]) | 332.9 |
| C-N | [CH]=CC(O)CC + O=[N+][O-] | 300.3 |
| C-H | CC[C](O)C=C[N+](=O)[O-] + hydrogen atom ([H]) | 294.6 |
| C-C | ethyl radical ([CH2]C) + O=[N+]([O-])C=C[CH]O | 266.1 |

CCC=CC(O)C=O

| bond | radicals formed | enthalpy of homolysis (kJ/mol) |
| --- | --- | --- |
| C-H | CCC=[C]C(O)C=O + hydrogen atom ([H]) | 463.2 |
| O-H | CCC=CC([O])C=O + hydrogen atom ([H]) | 454.7 |
| C-H | CC[C]=CC(O)C=O + hydrogen atom ([H]) | 452.9 |
| C-H | [CH2]CC=CC(O)C=O + hydrogen atom ([H]) | 425.8 |
| C-C | ethyl radical ([CH2]C) + [CH]=CC(O)C=O | 423.1 |
| C-H | CCC=CC(O)[C]=O + hydrogen atom ([H]) | 384.7 |
| C-H | C[CH]C=CC(O)C=O + hydrogen atom ([H]) | 355.0 |
| C-C | [CH]=CCC + O=C[CH]O | 342.7 |
| C-O | CCC=C[CH]C=O + hydroxyl radical ([OH]) | 316.9 |
| C-C | methyl radical ([CH3]) + [CH2]C=CC(O)C=O | 315.0 |
| C-H | CCC=C[C](O)C=O + hydrogen atom ([H]) | 284.0 |
| C-C | CCC=C[CH]O + formyl radical ([CH]=O) | 280.5 |

CN(C)C(O)C=CCO

| bond | radicals formed | enthalpy of homolysis (kJ/mol) |
| --- | --- | --- |
| C-H | CN(C)C(O)[C]=CCO + hydrogen atom ([H]) | 453.5 |
| O-H | CN(C)C(O)C=CC[O] + hydrogen atom ([H]) | 453.1 |
| O-H | CN(C)C([O])C=CCO + hydrogen atom ([H]) | 452.9 |
| C-H | CN(C)C(O)C=[C]CO + hydrogen atom ([H]) | 449.5 |
| C-C | [CH]=CC(O)N(C)C + [CH2]O | 421.6 |
| C-C | CN(C)[CH]O + [CH]=CCO | 413.0 |
| C-H | [CH2]N(C)C(O)C=CCO + hydrogen atom ([H]) | 398.9 |
| C-O | [CH2]C=CC(O)N(C)C + hydroxyl radical ([OH]) | 343.4 |
| C-H | CN(C)[C](O)C=CCO + hydrogen atom ([H]) | 342.3 |
| C-O | CN(C)[CH]C=CCO + hydroxyl radical ([OH]) | 338.5 |
| C-N | methyl radical ([CH3]) + C[N]C(O)C=CCO | 338.0 |
| C-H | CN(C)C(O)C=C[CH]O + hydrogen atom ([H]) | 317.5 |
| C-N | C[N]C + O[CH]C=CCO | 269.2 |